## Reaction energies, calculated (isolated molecules, 298.15 K, machine-learned potential, ±3 kJ/mol)

reaction: type; reaction enthalpy (kJ/mol)
CSC1CCCC1O -> CSC1CCCC1=O + [H][H] (hydrogen): loss of hydrogen from the alcohol; 56.9
CCC1OCCCS1 + OO (hydrogen peroxide) -> CCC1OCCCS1=O + O (water): oxidation of the sulfur atom with hydrogen peroxide; -210.0
CC(C)N(O)C(=O)O + CO (methanol) -> COC(=O)N(O)C(C)C + O (water): esterification with methanol; -18.6
c1nncc2nsnc12 + O[N+](=O)[O-] (nitric acid) -> O=[N+]([O-])c1nncc2nsnc12 + O (water): nitration of the aromatic ring with nitric acid; -86.1
NCC(=O)OCC=O + CN (methylamine) -> CN=CCOC(=O)CN + O (water): imine formation with methylamine; -21.3
CC(C=O)O[N+](=O)[O-] + OO (hydrogen peroxide) -> CC(O[N+](=O)[O-])C(=O)O + O (water): oxidation of the C(=O)-H group with hydrogen peroxide; -367.9